Relaxed molecules, calculated positions (Å). Atoms in the order of the SMILES, hydrogens last

CC#C[C@H](C)O[N+](=O)[O-]:

Angles: C1–C2–C3 179°, C2–C3–C4 179°, C3–C4–C5 113°, C3–C4–O6 111°, C5–C4–O6 104°, C4–O6–N7 114°, O6–N7–O8 118°, O6–N7–O9 113°, O8–N7–O9 130°

atom x y z
C1 -1.380 -2.697 0.444
C2 -0.718 -1.443 0.100
C3 -0.184 -0.400 -0.186
C4 0.489 0.849 -0.531
C5 1.932 0.640 -0.945
O6 0.581 1.720 0.626
N7 -0.649 2.282 1.013
O8 -1.598 2.106 0.290
O9 -0.574 2.891 2.041
H10 -1.854 -3.129 -0.433
H11 -0.666 -3.415 0.841
H12 -2.148 -2.525 1.195
H13 -0.067 1.373 -1.305
H14 1.958 -0.002 -1.822
H15 2.487 0.158 -0.143
H16 2.395 1.594 -1.184

C=C[C@H](N)O/C=C/CO:

Angles: C1–C2–C3 124°, C2–C3–N4 109°, C2–C3–O5 112°, N4–C3–O5 110°, C3–O5–C6 118°, O5–C6–C7 129°, C6–C7–C8 120°, C7–C8–O9 112°

atom x y z
C1 0.867 -0.699 2.010
C2 -0.394 -0.285 1.939
C3 -1.321 -0.574 0.793
N4 -2.390 -1.398 1.255
O5 -0.643 -1.218 -0.300
C6 0.043 -0.434 -1.164
C7 0.320 0.870 -1.071
C8 1.082 1.559 -2.154
O9 2.332 2.065 -1.699
H10 1.473 -0.483 2.878
H11 1.318 -1.259 1.203
H12 -0.844 0.274 2.750
H13 -1.746 0.356 0.406
H14 -3.028 -1.615 0.502
H15 -2.029 -2.264 1.632
H16 0.364 -1.011 -2.023
H17 0.051 1.455 -0.203
H18 0.543 2.431 -2.521
H19 1.223 0.876 -2.999
H20 2.774 1.353 -1.233

O=C/C=C\CC(F)F:

Angles: O1–C2–C3 125°, C2–C3–C4 125°, C3–C4–C5 126°, C4–C5–C6 111°, C5–C6–F7 110°, C5–C6–F8 110°, F7–C6–F8 107°

atom x y z
O1 1.042 0.962 -1.603
C2 1.645 1.206 -0.578
C3 1.275 0.696 0.755
C4 0.076 0.187 1.072
C5 -1.090 0.029 0.143
C6 -1.023 -1.285 -0.595
F7 -1.030 -2.317 0.296
F8 -2.128 -1.429 -1.372
H9 2.541 1.848 -0.604
H10 2.033 0.786 1.523
H11 -0.070 -0.152 2.089
H12 -2.024 0.038 0.705
H13 -1.107 0.818 -0.604
H14 -0.143 -1.382 -1.226